Conformers, computed (isolated molecules, atoms numbered as in the SMILES, hydrogens last, from a machine-learned potential, ±0.1 kcal/mol)

O=S(=O)(N[C@@H]1C[C@H]2CCSC[C@@H]21)c1ccsc1:

| conformer | shape | energy above the lowest (kcal/mol) |
| --- | --- | --- |
| 1 | O1-S2-N4-C5 177°; S2-N4-C5-C6 -170°; O1-S2-C13-C14 -37°; C6 on C7 equatorial; C5 on C12 equatorial | 0.00 |
| 2 | O1-S2-N4-C5 22°; S2-N4-C5-C6 -162°; O1-S2-C13-C14 176°; C6 on C7 equatorial; C5 on C12 equatorial | 0.47 |
| 3 | O1-S2-N4-C5 -54°; S2-N4-C5-C6 -94°; O1-S2-C13-C14 -168°; C6 on C7 equatorial; C5 on C12 equatorial | 0.82 |
| 4 | O1-S2-N4-C5 -152°; S2-N4-C5-C6 -76°; O1-S2-C13-C14 -53°; C6 on C7 equatorial; C5 on C12 equatorial | 0.89 |
| 5 | O1-S2-N4-C5 31°; S2-N4-C5-C6 -83°; O1-S2-C13-C14 178°; C6 on C7 equatorial; C5 on C12 equatorial | 1.57 |

O=S(=O)(N[C@@H]1C[C@H]2CCSC[C@H]21)c1ccsc1:

| conformer | shape | energy above the lowest (kcal/mol) |
| --- | --- | --- |
| 1 | O1-S2-N4-C5 33°; S2-N4-C5-C6 -95°; O1-S2-C13-C14 177° | 0.00 |
| 2 | O1-S2-N4-C5 54°; S2-N4-C5-C6 76°; O1-S2-C13-C14 176° | 1.41 |
| 3 | O1-S2-N4-C5 -164°; S2-N4-C5-C6 65°; O1-S2-C13-C14 124° | 1.52 |
| 4 | O1-S2-N4-C5 -173°; S2-N4-C5-C6 -159°; O1-S2-C13-C14 -138° | 1.65 |
| 5 | O1-S2-N4-C5 -55°; S2-N4-C5-C6 177°; O1-S2-C13-C14 -171° | 1.67 |

O=S(=O)(N[C@@H]1C[C@@H]2CSC[C@H]3CCC[C@@]32C1)C1CC1:

| conformer | shape | energy above the lowest (kcal/mol) |
| --- | --- | --- |
| 1 | O1-S2-N4-C5 151°; S2-N4-C5-C6 -154°; O1-S2-C17-C18 -89° | 0.00 |
| 2 | O1-S2-N4-C5 -157°; S2-N4-C5-C6 -166°; O1-S2-C17-C18 92° | 0.06 |
| 3 | O1-S2-N4-C5 -56°; S2-N4-C5-C6 -164°; O1-S2-C17-C18 28° | 0.22 |
| 4 | O1-S2-N4-C5 -48°; S2-N4-C5-C6 -158°; O1-S2-C17-C18 -166° | 0.38 |
| 5 | O1-S2-N4-C5 -48°; S2-N4-C5-C6 -92°; O1-S2-C17-C18 -167° | 0.76 |

O=S(=O)(N[C@@H]1C[C@H]2CSC[C@@H]3CCC[C@@]23C1)C1CC1:

| conformer | shape | energy above the lowest (kcal/mol) |
| --- | --- | --- |
| 1 | O1-S2-N4-C5 -178°; S2-N4-C5-C6 -91°; O1-S2-C17-C18 164° | 0.00 |
| 2 | O1-S2-N4-C5 -180°; S2-N4-C5-C6 -90°; O1-S2-C17-C18 34° | 0.17 |
| 3 | O1-S2-N4-C5 -152°; S2-N4-C5-C6 -163°; O1-S2-C17-C18 93° | 0.28 |
| 4 | O1-S2-N4-C5 177°; S2-N4-C5-C6 -153°; O1-S2-C17-C18 34° | 0.57 |
| 5 | O1-S2-N4-C5 174°; S2-N4-C5-C6 -174°; O1-S2-C17-C18 162° | 0.82 |